# Geometry (computed, gas phase, Å, at the energy minimum)

15
C6H6BrNS
H 1.5188 1.9777 -0.4025
C 1.1506 -2.4739 -0.8555
N -1.7335 0.2910 0.8141
S 1.7741 -0.7901 -0.8855
Br -2.9662 2.5945 1.6718
C -0.4066 2.2592 0.4890
H -0.9306 -1.4970 0.2177
H 0.2474 -2.5706 -1.4528
H -0.3229 3.3294 0.5940
H 1.9356 -3.0815 -1.2981
C -1.5550 1.5883 0.9087
C 0.6081 1.5033 -0.0620
C 0.4511 0.1167 -0.1780
H 0.9715 -2.8114 0.1624
C -0.7424 -0.4356 0.2768

Structure: CSc1ccc(Br)nc1